Computed geometry and vibrations (gas phase, Å, at the energy minimum):

CN(CC(F)F)C(=O)CC=O, C6H9F2NO2:

20
CN(CC(F)F)C(=O)CC=O C6H9F2NO2
H -1.61 -0.90 -2.28
H -1.78 0.66 -1.42
H -2.64 -2.11 -0.35
H -0.28 1.41 1.85
F 2.46 1.67 -0.01
H 1.60 -1.33 0.96
F 3.77 0.04 0.65
C 2.58 0.31 0.06
C -0.52 1.25 0.80
H -1.60 1.13 0.72
C -2.67 -1.01 -0.44
C 1.47 -0.26 0.90
C -0.24 -0.72 -0.70
O 0.44 -1.64 -1.12
H 2.60 -0.08 -0.96
N 0.17 0.04 0.35
O -3.50 -0.37 0.15
H -0.20 2.13 0.24
H 1.54 0.18 1.90
C -1.60 -0.40 -1.31

Frequencies (harmonic, cm-1): 48, 54, 63, 74, 92, 113, 154, 216, 279, 307, 374, 414, 469, 488, 522, 578, 610, 715, 763, 888, 896, 990, 1044, 1073, 1086, 1118, 1148, 1156, 1161, 1218, 1262, 1282, 1341, 1358, 1409, 1415, 1443, 1448, 1465, 1477, 1496, 1518, 1537, 1718, 1777, 2961, 3047, 3085, 3086, 3126, 3131, 3152, 3154, 3166
Zero-point energy: 97.2 kcal/mol
Entropy at 298.15 K (vibrations below 60 cm^-1 counted as 60): 460.3 J/(mol K)
Rotational constants (GHz): 2.434, 0.553, 0.500

CN(CC(F)F)C(=O)CCc1ccccc1, C12H15F2NO:

31
CN(CC(F)F)C(=O)CCc1ccccc1 C12H15F2NO
H 0.05 2.02 -1.56
H -1.64 2.09 -2.06
C -0.01 -1.63 -0.63
F -2.19 -0.26 3.78
H 3.09 -2.75 0.15
C 2.32 -2.19 -0.35
C -1.27 1.22 2.23
H 3.68 -1.19 -1.67
H -0.51 0.32 -3.31
C 0.82 1.38 0.92
F -0.42 -0.93 2.69
C 0.31 -0.73 -1.64
H 1.18 2.15 1.60
H -1.72 -0.37 -2.24
C 0.99 -2.35 0.02
C -0.90 1.48 -1.54
H 1.91 0.10 -2.81
O -2.65 1.05 -0.01
H -2.21 1.77 2.24
H 0.72 -3.03 0.82
C 1.65 -0.58 -2.01
C -1.45 1.28 -0.15
H 1.19 1.60 -0.07
H -1.04 -1.76 -0.34
C -1.58 -0.22 2.57
C -0.75 0.13 -2.27
C 2.65 -1.31 -1.37
N -0.63 1.37 0.94
H 1.22 0.42 1.23
H -0.61 1.62 3.00
H -2.21 -0.71 1.83

Frequencies (harmonic, cm-1): 18, 45, 59, 64, 73, 92, 98, 121, 159, 197, 268, 314, 328, 359, 380, 413, 427, 478, 499, 510, 561, 577, 602, 629, 713, 715, 765, 768, 785, 862, 890, 915, 949, 976, 989, 1007, 1014, 1019, 1041, 1050, 1078, 1099, 1111, 1142, 1152, 1158, 1173, 1195, 1199, 1226, 1237, 1255, 1317, 1333, 1350, 1356, 1365, 1372, 1408, 1445, 1446, 1462, 1487, 1489, 1493, 1498, 1503, 1533, 1544, 1632, 1654, 1698, 3044, 3053, 3074, 3077, 3105, 3106, 3128, 3134, 3148, 3163, 3169, 3186, 3193, 3196, 3208
Zero-point energy: 160.3 kcal/mol
Entropy at 298.15 K (vibrations below 60 cm^-1 counted as 60): 529.9 J/(mol K)
Rotational constants (GHz): 0.760, 0.420, 0.326

CN(CC(F)F)C(=O)CP(C)C, C7H14F2NOP:

26
CN(CC(F)F)C(=O)CP(C)C C7H14F2NOP
F -2.15 -1.14 3.20
C -0.61 -0.42 -0.09
H 1.11 3.47 -1.51
N -0.21 -0.64 1.19
H 1.00 1.04 1.54
H -2.64 -1.90 1.43
H 0.54 0.10 -3.34
H 2.30 -0.10 -3.18
H 0.80 -0.05 2.90
H -1.03 1.05 -1.54
H 0.17 -2.12 2.60
C -1.92 -2.06 2.22
O -1.14 -1.31 -0.75
C -0.35 0.94 -0.69
F -2.11 -3.29 2.76
C 1.35 -0.12 -2.65
C 0.28 0.41 2.07
H 0.42 2.61 -2.91
H -0.53 1.74 0.02
H -0.32 -2.71 0.99
H 2.17 2.82 -2.76
H 1.20 -1.13 -2.26
P 1.41 1.07 -1.27
C 1.25 2.64 -2.20
C -0.49 -1.94 1.75
H -0.52 1.03 2.47

Frequencies (harmonic, cm-1): 35, 43, 48, 64, 95, 114, 132, 159, 184, 200, 217, 240, 278, 283, 319, 397, 421, 478, 520, 574, 585, 652, 698, 732, 782, 789, 820, 846, 892, 909, 950, 970, 1025, 1085, 1111, 1116, 1154, 1155, 1202, 1213, 1263, 1320, 1336, 1344, 1357, 1408, 1431, 1446, 1461, 1463, 1464, 1471, 1476, 1479, 1489, 1512, 1531, 1708, 3026, 3031, 3039, 3060, 3082, 3116, 3118, 3120, 3123, 3126, 3128, 3136, 3146, 3151
Zero-point energy: 132.7 kcal/mol
Entropy at 298.15 K (vibrations below 60 cm^-1 counted as 60): 514.9 J/(mol K)
Rotational constants (GHz): 1.939, 0.352, 0.326

CN(CC(F)F)C(=O)Cc1cccs1, C9H11F2NOS:

25
CN(CC(F)F)C(=O)Cc1cccs1 C9H11F2NOS
H 1.38 -0.90 1.34
C 0.98 0.82 -0.87
N -0.29 1.30 -0.71
H 0.35 3.25 -0.36
C -0.28 2.41 1.48
H -1.80 -0.03 -0.05
H 0.58 -0.60 -2.45
H 0.69 2.01 1.78
H -1.34 -0.18 -1.75
C 0.74 -1.64 -0.58
S -0.03 -3.06 -1.16
C -0.14 -3.73 0.41
C 0.91 -1.69 0.77
F -0.46 3.61 2.07
H 0.44 -3.12 2.40
H 2.21 -0.61 -1.77
C 0.40 -2.89 1.35
C 1.15 -0.54 -1.52
F -1.25 1.57 1.95
C -1.49 0.52 -0.94
C -0.42 2.56 -0.02
H -1.41 2.98 -0.22
H -2.29 1.20 -1.23
H -0.58 -4.69 0.57
O 1.95 1.46 -0.48

Frequencies (harmonic, cm-1): 18, 32, 47, 63, 82, 113, 121, 156, 223, 253, 276, 322, 377, 417, 473, 478, 508, 550, 575, 581, 620, 669, 707, 759, 779, 813, 856, 868, 894, 919, 954, 1026, 1059, 1082, 1095, 1115, 1131, 1152, 1155, 1174, 1221, 1258, 1275, 1325, 1346, 1357, 1392, 1408, 1443, 1447, 1463, 1479, 1480, 1494, 1503, 1534, 1578, 1716, 3050, 3066, 3081, 3118, 3120, 3129, 3149, 3163, 3207, 3227, 3259
Zero-point energy: 121.2 kcal/mol
Entropy at 298.15 K (vibrations below 60 cm^-1 counted as 60): 502.6 J/(mol K)
Rotational constants (GHz): 1.121, 0.351, 0.319

CN(CC(N)=O)C(=O)CC(=O)O, C6H10N2O4:

22
CN(CC(N)=O)C(=O)CC(=O)O C6H10N2O4
C 1.81 -0.50 -0.23
C -2.49 2.01 -0.53
H 1.92 -0.08 -1.23
O -3.25 2.79 -0.02
O -2.48 1.76 -1.83
H 1.11 -0.74 2.25
O -0.39 0.28 -1.54
O 2.16 -2.75 0.52
C 1.62 -2.01 -0.27
H -2.11 0.51 0.89
N 0.77 -2.43 -1.25
H 1.41 1.00 2.20
C -1.51 1.24 0.36
H 2.71 -0.29 0.36
N 0.68 0.14 0.43
H 0.52 -3.40 -1.27
H -1.15 1.95 1.10
H -0.25 0.37 2.30
C 0.74 0.21 1.88
H 0.26 -1.75 -1.79
H -1.74 1.14 -2.01
C -0.36 0.52 -0.33

Frequencies (harmonic, cm-1): 29, 45, 64, 91, 99, 108, 169, 204, 288, 303, 344, 403, 414, 462, 472, 508, 550, 633, 639, 654, 681, 754, 862, 892, 897, 899, 963, 972, 1029, 1120, 1156, 1159, 1210, 1233, 1285, 1305, 1346, 1353, 1411, 1441, 1462, 1477, 1493, 1504, 1517, 1554, 1628, 1665, 1770, 1837, 3049, 3057, 3094, 3120, 3134, 3160, 3181, 3364, 3562, 3712
Zero-point energy: 109.8 kcal/mol
Entropy at 298.15 K (vibrations below 60 cm^-1 counted as 60): 469.9 J/(mol K)
Rotational constants (GHz): 2.091, 0.475, 0.414

CN(CC(N)=O)C(=O)CC(F)(F)F, C6H9F3N2O2:

22
CN(CC(N)=O)C(=O)CC(F)(F)F C6H9F3N2O2
H 1.45 -0.34 2.56
N 0.10 0.89 -0.16
F 2.70 -2.36 1.54
C 0.14 0.24 1.02
C -2.05 0.49 -1.28
H 0.74 0.31 -2.07
H -0.97 2.32 -1.23
C 1.11 0.86 -1.20
H -3.14 -1.17 -0.90
C -1.17 1.50 -0.54
O -0.84 0.14 1.75
H -1.66 1.86 0.35
H 2.33 0.12 1.10
F 1.55 -2.00 -0.24
N -2.65 -0.41 -0.47
H 2.02 0.39 -0.86
H -2.40 -0.45 0.50
C 1.56 -1.84 1.09
H 1.34 1.88 -1.51
C 1.45 -0.39 1.48
F 0.56 -2.57 1.58
O -2.16 0.51 -2.49

Frequencies (harmonic, cm-1): 32, 38, 47, 76, 94, 140, 158, 189, 264, 292, 312, 331, 417, 438, 462, 490, 532, 543, 546, 594, 629, 649, 718, 763, 837, 869, 897, 954, 964, 1031, 1094, 1129, 1160, 1174, 1188, 1230, 1281, 1305, 1331, 1352, 1381, 1408, 1456, 1472, 1486, 1497, 1506, 1548, 1628, 1702, 1768, 3050, 3091, 3107, 3113, 3158, 3167, 3198, 3542, 3702
Zero-point energy: 103.7 kcal/mol
Entropy at 298.15 K (vibrations below 60 cm^-1 counted as 60): 482.5 J/(mol K)
Rotational constants (GHz): 1.402, 0.474, 0.459